**Computed bonds broken and formed (gas phase, 298.15 K, bond dissociation enthalpies in kcal/mol, from a machine-learned potential, ±0.6 kcal/mol)**

CC(=O)NC1CC(=O)N(CO)C1 + CCl (chloromethane) → C (methane) + CC(=O)NC1CN(CO)C(=O)C1Cl
Broken: H-C in CC(=O)NC1CC(=O)N(CO)C1 95.8, C-Cl in CCl (chloromethane) 83.6
Formed: H-C in C (methane) 104.7, C-Cl in CC(=O)NC1CN(CO)C(=O)C1Cl 77.6
ΔH = 179.4 - 182.3 = -2.9 kcal/mol